# Bond strengths, computed (gas phase, 298.15 K, ±2 kJ/mol)

## O=CN(CS)CC(F)(F)F

bond	radicals formed	bond dissociation enthalpy (kJ/mol)
C-N	formyl radical, [CH]=O + FC(F)(F)C[N]CS	391.1
C-N	O=C[N]CC(F)(F)F + [CH2]S	371.3
C-S	[CH2]N(C=O)CC(F)(F)F + sulfanyl radical, [SH]	290.5
C-N	O=C[N]CS + [CH2]C(F)(F)F	390.6
C-C	[CH2]N(C=O)CS + F[C](F)F	385.4
C-F	O=CN(CS)C[C](F)F + fluorine atom, [F]	533.1
C-H	O=[C]N(CS)CC(F)(F)F + hydrogen atom, [H]	398.8
C-H	O=CN([CH]S)CC(F)(F)F + hydrogen atom, [H]	391.0
S-H	O=CN(C[S])CC(F)(F)F + hydrogen atom, [H]	369.2
C-H	O=CN([CH]C(F)(F)F)CS + hydrogen atom, [H]	405.6

## O=CN(CS)CCCl

bond	radicals formed	bond dissociation enthalpy (kJ/mol)
C-N	formyl radical, [CH]=O + SC[N]CCCl	392.0
C-N	O=C[N]CCCl + [CH2]S	372.9
C-S	[CH2]N(C=O)CCCl + sulfanyl radical, [SH]	286.6
C-N	O=C[N]CS + [CH2]CCl	388.1
C-C	[CH2]N(C=O)CS + [CH2]Cl	344.8
C-Cl	[CH2]CN(C=O)CS + chlorine atom, [Cl]	352.9
C-H	O=[C]N(CS)CCCl + hydrogen atom, [H]	396.6
C-H	O=CN([CH]S)CCCl + hydrogen atom, [H]	387.3
S-H	O=CN(C[S])CCCl + hydrogen atom, [H]	367.3
C-H	O=CN([CH]CCl)CS + hydrogen atom, [H]	391.1
C-H	O=CN(CS)C[CH]Cl + hydrogen atom, [H]	413.7

## O=CN(CS)Cc1ccc(C(F)(F)F)cc1

bond	radicals formed	bond dissociation enthalpy (kJ/mol)
C-N	formyl radical, [CH]=O + FC(F)(F)c1ccc(C[N]CS)cc1	397.0
C-N	O=C[N]Cc1ccc(C(F)(F)F)cc1 + [CH2]S	372.7
C-S	[CH2]N(C=O)Cc1ccc(C(F)(F)F)cc1 + sulfanyl radical, [SH]	288.3
C-N	O=C[N]CS + [CH2]c1ccc(C(F)(F)F)cc1	340.1
C-C	[CH2]N(C=O)CS + FC(F)(F)c1cc[c]cc1	407.6
C-C	O=CN(CS)Cc1cc[c]cc1 + F[C](F)F	461.7
C-F	O=CN(CS)Cc1ccc([C](F)F)cc1 + fluorine atom, [F]	497.5
C-H	O=[C]N(CS)Cc1ccc(C(F)(F)F)cc1 + hydrogen atom, [H]	396.6
C-H	O=CN([CH]S)Cc1ccc(C(F)(F)F)cc1 + hydrogen atom, [H]	386.6
S-H	O=CN(C[S])Cc1ccc(C(F)(F)F)cc1 + hydrogen atom, [H]	369.2
C-H	O=CN([CH]c1ccc(C(F)(F)F)cc1)CS + hydrogen atom, [H]	361.4
C-H	O=CN(CS)Cc1[c]cc(C(F)(F)F)cc1 + hydrogen atom, [H]	475.1
C-H	O=CN(CS)Cc1c[c]c(C(F)(F)F)cc1 + hydrogen atom, [H]	478.7

## O=CN(C[SiH3])CC(F)(F)F

bond	radicals formed	bond dissociation enthalpy (kJ/mol)
C-N	formyl radical, [CH]=O + FC(F)(F)C[N]C[SiH3]	374.1
C-N	O=C[N]CC(F)(F)F + [CH2][SiH3]	370.2
C-Si	[CH2]N(C=O)CC(F)(F)F + [SiH3]	322.0
C-N	O=C[N]C[SiH3] + [CH2]C(F)(F)F	367.4
C-C	[CH2]N(C=O)C[SiH3] + F[C](F)F	378.8
C-F	O=CN(C[SiH3])C[C](F)F + fluorine atom, [F]	532.5
C-H	O=[C]N(C[SiH3])CC(F)(F)F + hydrogen atom, [H]	397.0
C-H	O=CN([CH][SiH3])CC(F)(F)F + hydrogen atom, [H]	371.7
Si-H	O=CN(C[SiH2])CC(F)(F)F + hydrogen atom, [H]	386.4
C-H	O=CN([CH]C(F)(F)F)C[SiH3] + hydrogen atom, [H]	396.4